**Proton affinities of C=CCC(=O)OCC(N)=O, calculated (isolated molecules, 298.15 K, from a machine-learned potential, ±2 kJ/mol)**

ion formed: atom | proton affinity (kJ/mol)
C=CCC(=O)OCC(N)=[OH+]: O | 885